Computed bonds broken and formed (isolated molecules, 298.15 K, bond dissociation enthalpies in kcal/mol, ±0.5 kcal/mol):

CC(=O)OCC(C)Br + Br -> CBr + CC(=O)OCCBr
Broken: C-C in CC(=O)OCC(C)Br 90.1, Br-H in Br 87.2
Formed: C-Br in CBr 70.2, C-H in CC(=O)OCCBr 98.9
ΔH = 177.3 - 169.1 = 8.2 kcal/mol

CC(Br)C(F)F + S -> CC(S)Br + FCF
Broken: C-C in CC(Br)C(F)F 92.2, S-H in S 90.9
Formed: C-S in CC(S)Br 71.6, C-H in FCF 101.6
ΔH = 183.1 - 173.2 = 9.9 kcal/mol